# Conformers of C1CN[C@@H]2O[C@H](CCc3nn[nH]n3)CC[C@@H]2C1 (calculated, isolated molecules, atoms numbered as in the SMILES, hydrogens last, ±0.4 kJ/mol)

| conformer | shape | ΔE (kJ/mol) |
| --- | --- | --- |
| 1 | O5-C6-C7-C8 57°; C6-C7-C8-C9 61°; C7-C8-C9-N10 59° | 0.0 |
| 2 | O5-C6-C7-C8 58°; C6-C7-C8-C9 176°; C7-C8-C9-N10 -76° | 2.3 |
| 3 | O5-C6-C7-C8 72°; C6-C7-C8-C9 -56°; C7-C8-C9-N10 100° | 6.4 |
| 4 | O5-C6-C7-C8 58°; C6-C7-C8-C9 179°; C7-C8-C9-N10 62° | 7.0 |
| 5 | O5-C6-C7-C8 55°; C6-C7-C8-C9 61°; C7-C8-C9-N10 -131° | 7.4 |